# Enthalpies of isomers (calculated, isolated molecules, 298.15 K)

## C6H9F3O (±0.009 eV)

isomer: ΔH relative to the lowest isomer listed (eV)
CC[C@H]1C[C@@H]1OC(F)(F)F: 0.000
CC[C@H]1C[C@H]1OC(F)(F)F: 0.035

## C12H17F3N4O3 (±0.014 eV)

CO[C@]1(C(F)(F)F)CCN[C@@H](COc2nccn2C(C)=O)N1: 0.000
CO[C@]1(C(F)(F)F)CCN[C@H](COc2nccn2C(C)=O)N1: 0.118

## C12H15N5O3S2 (±0.014 eV)

CC[C@]1(S(=O)(=O)Nc2cccs2)CCc2c1nnn2/C=N\O: 0.000
CC[C@]1(S(=O)(=O)Nc2cccs2)CCc2c1nnn2/C=N/O: 0.017

## C12H13F3O2 (±0.03 eV)

CC(=O)O[C@H](CC(F)(F)F)c1ccc(C)cc1: 0.000
CC[C@H](OC(C)=O)c1ccc(C(F)(F)F)cc1: 0.091
CC(=O)O[C@H](CCc1ccccc1)C(F)(F)F: 0.125
CC(=O)C[C@H](O)Cc1ccc(C(F)(F)F)cc1: 0.458
CC(=O)CC[C@H](O)c1ccc(C(F)(F)F)cc1: 0.548
FC(F)(F)O[C@H]1CC[C@H](Oc2ccccc2)C1: 0.855
C=CCCC(O)(O)c1ccc(C(F)(F)F)cc1: 0.930
C=C[C@@H](C[C@@H](C=C)OC(F)(F)F)c1ccco1: 2.534

## C10H11NO3 (±0.03 eV)

CC(=O)COc1cccc(C(N)=O)c1: 0.000
O=[N+]([O-])c1cccc(OCC2CC2)c1: 4.038

## C11H9F2N3O2S (±0.04 eV)

O=S(=O)(Nc1ccccn1)c1ccncc1C(F)F: 0.000
O=S(=O)(Nc1cnccn1)c1ccccc1C(F)F: 0.042

## C9H9N (±0.009 eV)

C=C[C@@H]1C=C[C@H](C#N)C=C1: 0.000
C=C[C@@H]1C=C[C@@H](C#N)C=C1: 0.001

## C17H27NS2 (±0.013 eV)

C(=C/N1CCC[C@H]2SCC[C@H]2C1)/[C@@H]1SCC[C@H]2CC[C@H]21: 0.000
C(=C/N1CCC[C@H]2SCC[C@@H]2C1)/[C@H]1SCC[C@@H]2CC[C@@H]21: 0.043
C(=C/N1CCC[C@H]2SCC[C@H]2C1)/[C@@H]1SCC[C@@H]2CC[C@@H]21: 0.074
C(=C/N1CCC[C@H]2SCC[C@H]2C1)/[C@H]1SCC[C@@H]2CC[C@@H]21: 0.080